Reaction enthalpies from bond strengths (calculated, isolated molecules, 298.15 K, bond dissociation enthalpies in kJ/mol, from a machine-learned potential, ±2 kJ/mol)

CCC=NCC(C)(C)C + CCl (chloromethane) → CCC(C)(C)C + CCC=NCl; broken C-N in CCC=NCC(C)(C)C 320.4, C-Cl in CCl (chloromethane) 349.7; formed C-C in CCC(C)(C)C 373.2, N-Cl in CCC=NCl 227.4; ΔH 670.1 - 600.6 = 69.5 kJ/mol